Relaxed molecules, calculated positions (Å). Atoms in the order of the SMILES, hydrogens last

N#C[C@H](Cl)CC(N)=O

atom x y z
N1 -1.208 2.504 -2.334
C2 -0.910 1.492 -1.859
C3 -0.498 0.241 -1.229
Cl4 -1.916 -0.839 -1.091
C5 0.111 0.481 0.141
C6 0.771 -0.795 0.636
N7 0.666 -1.026 1.965
O8 1.388 -1.517 -0.121
H9 0.222 -0.276 -1.859
H10 0.893 1.238 0.048
H11 -0.647 0.856 0.827
H12 0.052 -0.488 2.543
H13 1.074 -1.868 2.332

Angles: N1–C2–C3 178°, C2–C3–Cl4 109°, C2–C3–C5 112°, Cl4–C3–C5 110°, C3–C5–C6 110°, C5–C6–N7 115°, C5–C6–O8 121°, N7–C6–O8 123°

CP(C)CC[C@H](Br)OC(F)(F)F

atom x y z
C1 -0.046 2.778 0.458
P2 -0.870 1.138 0.376
C3 -2.276 1.564 -0.721
C4 0.218 0.323 -0.878
C5 1.529 -0.191 -0.283
C6 1.301 -1.343 0.667
Br7 2.967 -1.794 1.577
O8 0.851 -2.449 -0.089
C9 -0.067 -3.242 0.501
F10 0.340 -3.718 1.674
F11 -0.308 -4.252 -0.311
F12 -1.214 -2.591 0.721
H13 0.105 3.207 -0.536
H14 0.918 2.689 0.957
H15 -0.659 3.459 1.047
H16 -1.943 2.082 -1.623
H17 -2.802 0.654 -1.007
H18 -2.975 2.203 -0.184
H19 -0.339 -0.508 -1.315
H20 0.432 1.029 -1.684
H21 2.044 0.600 0.264
H22 2.204 -0.534 -1.067
H23 0.592 -1.102 1.455

Angles: C1–P2–C3 99°, C1–P2–C4 99°, C3–P2–C4 99°, P2–C4–C5 113°, C4–C5–C6 112°, C5–C6–Br7 110°, C5–C6–O8 108°, Br7–C6–O8 110°, C6–O8–C9 116°, O8–C9–F10 113°, O8–C9–F11 108°, O8–C9–F12 112°, F10–C9–F11 109°, F10–C9–F12 107°, F11–C9–F12 109°